Reaction thermochemistry, calculated (isolated molecules, 298.15 K, from a machine-learned potential, ±2 kJ/mol)

reaction: ΔH (kJ/mol), ΔG (kJ/mol)
C=C(C)C1CCC1 (isopropenylcyclobutane) + Br (hydrogen bromide) → CC(C)(Br)C1CCC1: -84, -36
C=C(C)C1CCC1 (isopropenylcyclobutane) + Br (hydrogen bromide) → CC(CBr)C1CCC1: -66, -21